**Calculated conformers (gas phase, atoms numbered as in the SMILES, hydrogens last, ±0.4 kJ/mol)**

[SiH3]COC(=S)Cc1ccc(Cl)cc1:

| conformer | shape | energy above the lowest (kJ/mol) |
| --- | --- | --- |
| 1 | Si1-C2-O3-C4 178°; C2-O3-C4-S5 2°; O3-C4-C6-C7 78°; C4-C6-C7-C8 83° | 0.0 |
| 2 | Si1-C2-O3-C4 179°; C2-O3-C4-S5 1°; O3-C4-C6-C7 78°; C4-C6-C7-C8 88° | 0.0 |
| 3 | Si1-C2-O3-C4 -86°; C2-O3-C4-S5 -6°; O3-C4-C6-C7 -77°; C4-C6-C7-C8 99° | 0.1 |
| 4 | Si1-C2-O3-C4 176°; C2-O3-C4-S5 2°; O3-C4-C6-C7 73°; C4-C6-C7-C8 -95° | 0.1 |
| 5 | Si1-C2-O3-C4 -179°; C2-O3-C4-S5 3°; O3-C4-C6-C7 79°; C4-C6-C7-C8 -88° | 0.2 |

C#CCC(=O)/N=C/c1ccc([N+](=O)[O-])cc1:

| conformer | shape | energy above the lowest (kJ/mol) |
| --- | --- | --- |
| 1 | C2-C3-C4-O5 -132°; C3-C4-N6-C7 -131°; N6-C7-C8-C9 -2°; C10-C11-N12-O13 1° | 0.0 |
| 2 | C2-C3-C4-O5 133°; C3-C4-N6-C7 134°; N6-C7-C8-C9 -177°; C10-C11-N12-O13 -2° | 0.1 |
| 3 | C2-C3-C4-O5 8°; C3-C4-N6-C7 140°; N6-C7-C8-C9 179°; C10-C11-N12-O13 1° | 2.5 |
| 4 | C2-C3-C4-O5 0°; C3-C4-N6-C7 179°; N6-C7-C8-C9 1°; C10-C11-N12-O13 180° | 5.0 |

C#CCC(=O)/N=C\c1ccc([N+](=O)[O-])cc1:

| conformer | shape | energy above the lowest (kJ/mol) |
| --- | --- | --- |
| 1 | C2-C3-C4-O5 -134°; C3-C4-N6-C7 -97°; N6-C7-C8-C9 154°; C10-C11-N12-O13 179° | 0.0 |
| 2 | C2-C3-C4-O5 -137°; C3-C4-N6-C7 -97°; N6-C7-C8-C9 155°; C10-C11-N12-O13 -179° | 0.1 |